Conformers of CP(C)C/C(=N\O)c1ccncc1, calculated (isolated molecules, atoms numbered as in the SMILES, hydrogens last, ±0.004 eV)

| conformer | shape | ΔE (eV) |
| --- | --- | --- |
| 1 | C1-P2-C4-C5 -47°; P2-C4-C5-N6 93°; C5-N6-O7-H22 177°; C4-C5-C8-C9 -28° | 0.000 |
| 2 | C1-P2-C4-C5 70°; P2-C4-C5-N6 -99°; C5-N6-O7-H22 -178°; C4-C5-C8-C9 165° | 0.002 |